Reaction energies (computed, gas phase, 298.15 K, ±3 kJ/mol):

reaction,type,reaction enthalpy (kJ/mol),Gibbs energy of reaction (kJ/mol)
NCC(CCCl)[N+](=O)[O-] + ClCl → NCC(CC(Cl)Cl)[N+](=O)[O-] + Cl,chlorination of a saturated carbon,-110.4,-107.6
NCC(CCF)[N+](=O)[O-] + ClCl → NCC(Cl)(CCF)[N+](=O)[O-] + Cl,chlorination of a saturated carbon,-110.9,-106.7
NCC(CCO)CC(=O)O → C=CC(CN)CC(=O)O + O,loss of water,36.9,-16.7
NCC(CCl)C(=O)O + C → CC(=O)O + NCCCCl,exchange of groups with methane,16.6,1.7
NCC(CCl)CC(F)F + C → CC(CCl)CC(F)F + CN,exchange of groups with methane,23.2,14.5
NCC(CCl)Oc1ccccc1 + ClCl → NCC(Oc1ccccc1)C(Cl)Cl + Cl,chlorination of a saturated carbon,-106.6,-102.9